Calculated geometry and vibrations of CC[C@@H]1CCC[C@@H](CC)O1, C9H18O (isolated molecules, Å, at the energy minimum)

28
CC[C@@H]1CCC[C@@H](CC)O1 C9H18O
H 0.277 -1.219 3.092
H -0.708 1.307 -2.394
H -0.745 2.437 -0.206
H 0.729 -1.493 -2.362
H 2.237 1.802 -0.074
O 0.794 -0.487 0.009
H -0.967 -1.170 -2.695
H 1.801 0.172 1.594
H 1.304 2.625 1.173
C -0.255 -1.395 -1.898
H -0.832 -1.525 1.763
C -0.581 -0.818 2.552
C -0.259 0.550 1.969
H -1.138 0.957 1.465
C 1.251 1.864 0.392
H -0.014 1.252 2.769
H 1.018 0.978 -2.229
C -0.639 -2.691 -1.199
C -0.213 -0.209 -0.957
C 0.936 0.510 1.020
C 0.084 1.099 -1.673
H -1.187 -0.126 -0.453
H -1.421 -0.763 3.244
H 0.522 3.159 -1.175
H 0.076 -2.927 -0.414
H -0.665 -3.524 -1.901
C 0.224 2.239 -0.671
H -1.627 -2.607 -0.743

Vibrational wavenumbers, cm⁻¹: 80, 84, 120, 165, 197, 218, 235, 257, 294, 356, 398, 423, 471, 513, 521, 640, 748, 789, 818, 859, 881, 902, 914, 968, 976, 1015, 1025, 1054, 1070, 1084, 1088, 1130, 1153, 1165, 1198, 1223, 1241, 1293, 1297, 1304, 1321, 1329, 1364, 1377, 1382, 1392, 1401, 1411, 1412, 1418, 1425, 1476, 1484, 1489, 1496, 1502, 1504, 1507, 1514, 1517, 2962, 3025, 3032, 3034, 3035, 3037, 3039, 3040, 3049, 3074, 3077, 3081, 3083, 3090, 3109, 3113, 3125, 3131
Zero-point energy: 163.0 kcal/mol
Entropy at 298.15 K (vibrations below 60 cm^-1 counted as 60): 422.2 J/(mol K)
Rotational constants (GHz): 1.529, 1.208, 0.774